## Electron affinities of radicals (calculated, gas phase, 298.15 K, from a machine-learned potential, ±0.03 eV)

| radical | anion | electron affinity (eV) |
| --- | --- | --- |
| [NH]C(=O)COC(=O)OCc1ccc(F)cc1 | [NH-]C(=O)COC(=O)OCc1ccc(F)cc1 | 3.471 |
| NC(=O)[CH]OC(=O)OCc1ccc(F)cc1 | NC(=O)[CH-]OC(=O)OCc1ccc(F)cc1 | 1.709 |
| [NH]CCOC(=O)OCC(F)F | [NH-]CCOC(=O)OCC(F)F | 1.275 |
| [NH]CCOC(=O)OCF | [NH-]CCOC(=O)OCF | 1.212 |
| [NH]c1ccc(COC(=O)OCN)cc1 | [NH-]c1ccc(COC(=O)OCN)cc1 | 1.979 |
| [NH]c1ccc(COC(=O)OC[SiH3])cc1 | [NH-]c1ccc(COC(=O)OC[SiH3])cc1 | 1.968 |
| [O]C(=O)CCOC(=O)OCOc1ccccc1 | O=C([O-])CCOC(=O)OCOc1ccccc1 | 3.708 |
| [O]C(=O)COC(=O)OCC1CC1 | O=C([O-])COC(=O)OCC1CC1 | 3.919 |
| O=C(O)[CH]OC(=O)OCC1CC1 | O=C(O)[CH-]OC(=O)OCC1CC1 | 1.948 |
| [O]C(=O)COC(=O)OCCl | O=C([O-])COC(=O)OCCl | 4.084 |
| O=C(O)[CH]OC(=O)OCCl | O=C(O)[CH-]OC(=O)OCCl | 2.144 |
| [O]C(=O)COC(=O)OCc1ccc([N+](=O)[O-])cc1 | O=C([O-])COC(=O)OCc1ccc([N+](=O)[O-])cc1 | 4.089 |
| O=C(O)[CH]OC(=O)OCc1ccc([N+](=O)[O-])cc1 | O=C(O)[CH-]OC(=O)OCc1ccc([N+](=O)[O-])cc1 | 2.384 |